Tautomers, computed (isolated molecules, 298.15 K, ±0.7 kcal/mol)

tautomer A                          tautomer B                            ΔH (A to B) (kcal/mol)  ΔG (A to B) (kcal/mol)  B at equilibrium (%)
CC(=O)Nc1cc(C2CC2)oc1C(N)=O         CC(=O)Nc1cc(=C2CC2)oc1=C(N)O          47.3                    47.2                    <1
CC(=O)Nc1cc(C2CC2)oc1C(N)=O         C=C(O)N=C1C=C(C2CC2)OC1=C(N)O         42.4                    44.1                    <1
CC(=O)Nc1cc(C2CC2)oc1C(N)=O         CC(O)=NC1=CC(=C2CC2)OC1C(=N)O         54.0                    54.6                    <1
CC(=O)Nc1cc(C2CC2)oc1C(N)=O         CC(O)=Nc1cc(C2CC2)oc1C(N)=O           15.6                    16.5                    <1
CC(=O)Nc1cc(CN)c(C(F)(F)F)o1        C=C(O)N=C1CC(CN)=C(C(F)(F)F)O1        29.3                    30.1                    <1
CC(=O)Nc1cc(CN)c(C(F)(F)F)o1        CC(=O)N=C1CC(CN)=C(C(F)(F)F)O1        11.6                    12.1                    <1
CC(=O)Nc1cc(CN)c(C(F)(F)F)o1        CC(O)=Nc1cc(CN)c(C(F)(F)F)o1          7.6                     8.4                     <1
CC(=O)Nc1cc(CN)c(C(F)(F)F)o1        C=C(O)Nc1cc(CN)c(C(F)(F)F)o1          23.8                    24.2                    <1
CC(=O)Nc1cc(CN)c(C(N)=O)o1          C=C(O)N=C1CC(CN)=C(C(N)=O)O1          29.4                    28.9                    <1
CC(=O)Nc1cc(CN)c(C(N)=O)o1          CC(=O)N=C1C=C(CN)C(=C(N)O)O1          16.9                    17.7                    <1
CC(=O)Nc1cc(CN)c(C(N)=O)o1          CC(=O)N=C1CC(CN)=C(C(N)=O)O1          11.8                    10.9                    <1
CC(=O)Nc1cc(CN)c(C(N)=O)o1          C=C(O)N=C1C=C(CN)C(=C(N)O)O1          36.1                    37.4                    <1
CC(=O)Nc1cc(CN)oc1C1CC1             CC(O)=Nc1cc(CN)oc1C1CC1               9.7                     10.4                    <1
CC(=O)Nc1cc(CN)oc1C1CC1             C=C(O)Nc1cc(CN)oc1C1CC1               23.8                    24.5                    <1
CC(=O)Nc1cc(CO)oc1C=O               C=C(O)N=C1C=C(CO)OC1=CO               34.1                    35.4                    <1
CC(=O)Nc1cc(CO)oc1C=O               CC(O)=Nc1cc(CO)oc1C=O                 16.2                    16.2                    <1
CC(=O)Nc1cc(CO)oc1C=O               C=C(O)Nc1cc(CO)oc1C=O                 25.2                    25.8                    <1
CC(=O)Nc1cc(CO)oc1C=O               CC(=O)N=C1C=C(CO)OC1C=O               22.9                    22.6                    <1
CC(=O)Nc1cc(F)oc1-c1ccccc1          C=C(O)Nc1cc(F)oc1-c1ccccc1            23.8                    24.5                    <1
CC(=O)Nc1cc(F)oc1-c1ccccc1          CC(O)=Nc1cc(F)oc1-c1ccccc1            8.6                     9.4                     <1
CC(=O)Nc1cc(N)oc1OC(C)=O            C=C(O)NC1=C(OC(C)=O)OC(=N)C1          26.9                    28.3                    <1
CC(=O)Nc1cc(N)oc1OC(C)=O            CC(=O)NC1=C(OC(C)=O)OC(=N)C1          1.0                     1.6                     6
CC(=O)Nc1cc(N)oc1OC(C)=O            C=C(O)Nc1cc(N)oc1OC(C)=O              25.5                    26.3                    <1
CC(=O)Nc1cc(N)oc1OC(C)=O            C=C(O)OC1=C(NC(C)=O)CC(=N)O1          22.8                    24.5                    <1
CC(=O)Nc1cc(OC(C)=O)oc1C            C=C(O)Oc1cc(N=C(C)O)c(C)o1            33.7                    34.9                    <1
CC(=O)Nc1cc(OC(C)=O)oc1C            C=C(O)Nc1cc(OC(C)=O)oc1C              23.2                    23.9                    <1
CC(=O)Nc1cc(OC(C)=O)oc1C            C=C(O)Oc1cc(NC(C)=O)c(C)o1            26.7                    27.1                    <1
CC(=O)Nc1cc(OC(C)=O)oc1C            C=C(O)Nc1cc(OC(=C)O)oc1C              48.2                    49.0                    <1
CC(=O)Nc1cc([N+](=O)[O-])oc1C(C)C   C=C(O)Nc1cc([N+](=O)[O-])oc1C(C)C     23.4                    23.9                    <1
CC(=O)Nc1cc([N+](=O)[O-])oc1C(C)C   CC(O)=Nc1cc([N+](=O)[O-])oc1C(C)C     9.7                     10.3                    <1
CC(=O)Nc1oc(C(=O)O)cc1N(C)C         CC(=O)N=C1OC(C(=O)O)C=C1N(C)C         6.1                     6.4                     <1
CC(=O)Nc1oc(C(=O)O)cc1N(C)C         CC(=O)N=C1OC(=C(O)O)C=C1N(C)C         24.3                    23.7                    <1
CC(=O)Nc1oc(C(=O)O)cc1N(C)C         C=C(O)Nc1oc(C(=O)O)cc1N(C)C           20.4                    21.1                    <1
CC(=O)Nc1oc(C(=O)O)cc1N(C)C         CC(O)=Nc1oc(C(=O)O)cc1N(C)C           2.5                     3.4                     <1
CC(=O)Nc1oc(C(C)(C)C)cc1C(F)(F)F    C=C(O)Nc1oc(C(C)(C)C)cc1C(F)(F)F      21.6                    22.2                    <1
CC(=O)Nc1oc(C(C)(C)C)cc1C(F)(F)F    CC(=O)N=C1OC(C(C)(C)C)=CC1C(F)(F)F    8.5                     8.7                     <1
CC(=O)Nc1oc(C(C)(C)C)cc1C(F)(F)F    C=C(O)N=C1OC(C(C)(C)C)=CC1C(F)(F)F    25.1                    26.3                    <1
CC(=O)Nc1oc(C(C)(C)C)cc1C(F)(F)F    CC(O)=Nc1oc(C(C)(C)C)cc1C(F)(F)F      5.6                     6.5                     <1
CC(=O)Nc1oc(C(F)(F)F)cc1S(C)(=O)=O  C=C(O)Nc1oc(C(F)(F)F)cc1S(C)(=O)=O    20.3                    20.9                    <1
CC(=O)Nc1oc(C(F)(F)F)cc1S(C)(=O)=O  C=C(O)N=C1OC(C(F)(F)F)=CC1S(C)(=O)=O  31.0                    31.8                    <1
CC(=O)Nc1oc(C(F)(F)F)cc1S(C)(=O)=O  CC(=O)N=C1OC(C(F)(F)F)=CC1S(C)(=O)=O  13.0                    13.0                    <1
CC(=O)Nc1oc(C(F)(F)F)cc1S(C)(=O)=O  CC(O)=Nc1oc(C(F)(F)F)cc1S(C)(=O)=O    6.8                     7.6                     <1